# Binding of pairs of molecules, computed (gas phase, best geometry found, against the relaxed molecules far apart, from a machine-learned potential, ±0.4 kJ/mol)

pair: interaction energy (kJ/mol)
- C#CC1CC1 with methanol (CO): -20
- S=CCBr with fluorobenzene (Fc1ccccc1): -20
- F[C@@H]1CSCS1 with benzonitrile (N#Cc1ccccc1): -26
- C=CCN=C with ammonia (N): -17
- O=CCCC=O with methylamine (CN): -24
- SCCCCl with acetone (CC(C)=O): -23
- C[C@@H](S)CN with fluoromethane (CF): -17
- CC(=O)SC[SiH3] with methyl formate (COC=O): -23

17
C#CC1CC1 and CO, interaction energy -20 kJ/mol
C 0.7305 -1.1221 1.8871
C -0.0688 -0.2565 1.6213
C -1.0213 0.7781 1.3179
C -1.5064 0.9704 -0.1014
C -0.5905 1.9806 0.5093
H 1.4292 -1.8814 2.1370
H -1.7439 0.9595 2.0997
H -2.5470 1.2259 -0.2250
H -1.0831 0.3242 -0.8537
H 0.4295 1.9917 0.1585
H -0.9958 2.9352 0.8055
C 1.1086 -1.5522 -1.8281
O 1.4308 -0.3072 -1.2351
H 1.0725 -1.3970 -2.9027
H 1.8623 -2.3125 -1.6134
H 0.1356 -1.9205 -1.4944
H 1.3577 -0.4162 -0.2826

19
S=CCBr and Fc1ccccc1, interaction energy -20 kJ/mol
S -0.9557 -3.2126 0.8686
C -0.0192 -1.8989 0.9006
C 0.5551 -1.3260 2.1480
Br 2.4940 -1.2153 1.9516
H 0.2225 -1.3620 -0.0140
H 0.2223 -0.3030 2.3063
H 0.3533 -1.9461 3.0132
F -0.5732 2.0323 1.4964
C -0.4075 1.4970 0.2717
C -1.5193 1.0199 -0.3990
C -1.3361 0.4460 -1.6528
C -0.0628 0.3580 -2.2073
C 1.0353 0.8477 -1.5067
C 0.8703 1.4254 -0.2517
H -2.4949 1.0947 0.0578
H -2.1902 0.0622 -2.1916
H 0.0732 -0.0938 -3.1788
H 2.0261 0.7751 -1.9311
H 1.7070 1.7994 0.3189

24
F[C@@H]1CSCS1 and N#Cc1ccccc1, interaction energy -26 kJ/mol
F -0.2544 2.4901 3.6957
C 0.1140 1.6076 2.6889
C 0.7162 2.4033 1.5457
S -0.5903 2.9730 0.4106
C -1.9658 2.1505 1.2572
S -1.3139 0.7029 2.1050
H 0.8265 0.8959 3.1004
H 1.2440 3.2616 1.9554
H 1.4125 1.7735 0.9987
H -2.6901 1.8264 0.5141
H -2.4367 2.8228 1.9690
N 1.9881 -0.8295 1.5752
C 1.4693 -1.1388 0.5866
C 0.8342 -1.5022 -0.6469
C 0.0438 -0.5653 -1.3165
C -0.5550 -0.9200 -2.5176
C -0.3705 -2.1947 -3.0439
C 0.4158 -3.1245 -2.3708
C 1.0221 -2.7829 -1.1702
H -0.0987 0.4216 -0.8964
H -1.1654 -0.1993 -3.0422
H -0.8396 -2.4641 -3.9795
H 0.5574 -4.1138 -2.7805
H 1.6366 -3.4941 -0.6380